Distorted molecules, calculated positions (bohr), displacements from the relaxed shape (bohr), forces (hartree/bohr, ±0.00018) and work on the way back, half of force times distance (hartree). Atoms in the order of the SMILES, hydrogens last

O=C(O)CCC(=O)/N=C\C1CCC1

atom x y z dx dy dz Fx Fy Fz work
O1 -0.493 0.970 -4.237 0.031 0.175 -0.110 0.0556 -0.0950 0.0283 0.0090
C2 -2.176 2.324 -4.379 -0.120 -0.128 0.052 0.0107 0.1252 -0.0633 0.0103
O3 -1.658 4.373 -6.153 0.070 0.044 -0.046 -0.1191 0.0178 0.0670 0.0053
C4 -4.525 2.746 -3.024 0.020 0.082 0.054 0.0125 -0.0691 -0.0135 0.0031
C5 -4.461 1.040 -0.817 0.199 0.122 -0.001 -0.0982 -0.0363 0.0562 0.0120
C6 -2.681 1.757 1.370 0.093 0.070 0.182 -0.2757 -0.4500 -0.0062 0.0291
O7 -1.637 3.357 1.146 0.044 -0.338 -0.020 0.3164 0.4979 -0.0411 0.0768
N8 -2.422 -0.043 3.215 0.146 -0.008 0.032 0.0447 -0.0697 0.0436 -0.0042
C9 -0.315 -1.509 3.454 0.268 -0.138 0.021 -0.0859 0.1230 -0.0843 0.0209
C10 1.875 -1.500 1.728 0.201 -0.095 -0.034 -0.0687 0.0659 -0.0320 0.0095
C11 2.912 -3.994 1.419 -0.140 -0.041 0.063 0.0814 0.0287 -0.0501 0.0079
C12 5.552 -2.581 1.405 -0.031 -0.071 -0.099 -0.0217 -0.0103 0.0603 0.0023
C13 4.311 -0.388 2.759 0.139 -0.008 -0.151 -0.0543 -0.1138 0.0812 0.0094
H14 -0.304 3.881 -6.993 -0.194 -0.157 -0.096 0.0859 -0.0310 -0.0494 0.0035
H15 -5.870 2.119 -4.426 0.156 -0.091 0.012 -0.0168 0.0059 0.0029 0.0016
H16 -4.653 4.585 -2.546 0.150 -0.041 -0.026 -0.0091 0.0629 0.0096 0.0021
H17 -6.558 0.765 0.021 -0.025 -0.188 -0.024 0.0411 0.0164 -0.0132 0.0019
H18 -4.292 -0.900 -1.312 -0.006 0.136 0.041 0.0166 -0.0176 -0.0095 0.0014
H19 -0.672 -2.743 4.800 -0.159 -0.134 -0.280 0.0044 -0.0639 0.0676 0.0055
H20 1.340 -0.552 -0.272 0.053 -0.066 -0.234 0.0105 -0.0220 0.0462 0.0044
H21 2.588 -4.800 -0.326 -0.026 0.196 0.033 -0.0146 -0.0296 -0.0291 0.0032
H22 2.867 -5.105 2.949 0.065 0.079 -0.042 -0.0100 -0.0460 0.0537 0.0033
H23 6.414 -2.173 -0.219 0.225 -0.283 0.142 0.0134 0.0224 -0.0796 0.0073
H24 7.126 -3.193 2.382 -0.032 0.226 -0.078 0.0280 -0.0323 0.0310 0.0053
H25 4.636 1.387 2.422 -0.006 -0.189 -0.078 0.0236 0.0998 -0.0128 0.0090
H26 3.911 -0.904 5.125 -0.304 -0.224 0.176 0.0297 0.0208 -0.0636 0.0124

Sum of the work: 0.2523 hartree. Energy above the relaxed shape: 0.2434 hartree

CP(C)[C@@H]1CCC=C[C@H]1[SiH3]

atom x y z dx dy dz Fx Fy Fz work
C1 -1.749 -3.167 -4.084 0.104 0.041 0.024 -0.0491 0.0294 -0.0304 0.0023
P2 0.217 -2.982 -1.379 -0.088 0.011 0.012 0.0078 0.0249 0.0203 0.0001
C3 -1.318 -5.139 1.031 0.127 -0.059 0.262 -0.1454 0.0209 -0.2245 0.0393
C4 -1.004 0.243 -0.692 -0.270 0.131 -0.587 0.1409 -0.1123 0.1215 0.0620
C5 -0.005 2.222 -2.001 0.159 -0.046 -0.048 -0.1370 0.1202 -0.0032 0.0136
C6 2.520 2.492 -2.480 -0.142 -0.058 -0.037 0.1260 0.0996 -0.0519 0.0109
C7 4.068 3.031 -0.253 -0.075 0.543 -0.224 0.0214 -0.1079 0.1425 0.0461
C8 3.216 1.518 2.285 0.021 -0.109 0.137 -0.0033 0.0537 -0.0746 0.0081
C9 0.457 0.489 2.529 -0.097 -0.145 0.075 0.0324 0.1368 -0.1168 0.0159
Si10 -1.463 2.474 4.523 -0.086 -0.354 0.034 0.0237 0.0757 -0.0126 0.0146
H11 -1.100 -1.625 -5.680 0.101 0.374 -0.037 -0.0142 -0.0478 0.0387 0.0104
H12 -3.924 -2.708 -3.576 -0.141 -0.031 0.026 0.0479 -0.0113 -0.0135 0.0034
H13 -1.597 -5.132 -4.587 0.260 0.015 0.214 -0.0058 -0.0052 -0.0244 0.0034
H14 -0.574 -4.996 2.551 -0.017 0.113 -0.075 0.0964 0.0096 0.1923 0.0075
H15 -3.488 -4.601 1.096 -0.072 -0.098 0.125 0.0416 -0.0112 0.0041 0.0007
H16 -1.235 -6.926 0.040 0.150 0.071 0.017 0.0035 -0.0088 0.0098 0.0000
H17 -2.566 0.381 0.213 0.222 0.400 0.060 -0.1243 0.0059 0.0276 0.0118
H18 -1.343 1.974 -3.500 -0.168 -0.003 0.225 0.0058 0.0204 -0.0429 0.0053
H19 -1.067 4.107 -0.928 -0.189 0.077 0.217 0.0387 -0.0411 -0.0303 0.0085
H20 3.303 4.591 -3.466 0.279 0.274 -0.024 -0.0424 -0.0493 0.0067 0.0127
H21 3.257 1.214 -3.871 -0.078 0.177 -0.187 0.0103 -0.0152 0.0002 0.0018
H22 6.253 3.192 -0.169 0.171 0.057 -0.090 -0.0433 0.0067 -0.0123 0.0030
H23 4.281 1.608 4.111 -0.094 -0.029 0.290 -0.0037 0.0033 -0.0225 0.0031
H24 0.485 -1.030 3.424 -0.171 0.088 -0.134 0.0065 -0.1490 0.0700 0.0118
H25 -1.684 5.194 3.212 0.180 -0.048 0.034 -0.0033 -0.0284 0.0112 -0.0006
H26 -3.923 1.581 4.983 -0.096 -0.039 -0.102 -0.0251 -0.0133 0.0086 -0.0010
H27 0.085 3.185 6.745 0.108 -0.170 -0.128 -0.0063 -0.0064 0.0064 0.0002

Sum of the work: 0.2948 hartree. Energy above the relaxed shape: 0.3226 hartree